Calculated conformers of O=C(NCS)NCC1CC1 (gas phase, atoms numbered as in the SMILES, hydrogens last, machine-learned potential, ±0.4 kJ/mol):

{"conformer": "1", "shape": "O1-C2-N3-C4 -12°; C2-N3-C4-S5 -72°; N3-C4-S5-H14 69°; O1-C2-N6-C7 -10°; C2-N6-C7-C8 171°", "relative_energy_kj_per_mol": 0.00}
{"conformer": "2", "shape": "O1-C2-N3-C4 -15°; C2-N3-C4-S5 -72°; N3-C4-S5-H14 70°; O1-C2-N6-C7 13°; C2-N6-C7-C8 79°", "relative_energy_kj_per_mol": 2.22}
{"conformer": "3", "shape": "O1-C2-N3-C4 -12°; C2-N3-C4-S5 -72°; N3-C4-S5-H14 69°; O1-C2-N6-C7 -10°; C2-N6-C7-C8 177°", "relative_energy_kj_per_mol": 3.27}
{"conformer": "4", "shape": "O1-C2-N3-C4 -13°; C2-N3-C4-S5 -72°; N3-C4-S5-H14 70°; O1-C2-N6-C7 167°; C2-N6-C7-C8 -76°", "relative_energy_kj_per_mol": 6.78}
{"conformer": "5", "shape": "O1-C2-N3-C4 -161°; C2-N3-C4-S5 -80°; N3-C4-S5-H14 -54°; O1-C2-N6-C7 -11°; C2-N6-C7-C8 -78°", "relative_energy_kj_per_mol": 8.70}